Electron affinities of radicals (computed, gas phase, 298.15 K, from a machine-learned potential, ±0.5 kcal/mol):

radical: anion; electron affinity (kcal/mol)
- COC(=O)C=C[CH]C#N: COC(=O)C=C[CH-]C#N; 59.1
- COC(=O)C=C[NH]: COC(=O)C=C[NH-]; 53.4